Conformers, calculated (gas phase, atoms numbered as in the SMILES, hydrogens last, from a machine-learned potential, ±0.1 kcal/mol)

**O=C1O[C@@H](S)C[C@@H]1F**

conformer: shape | ΔE (kcal/mol)
1: O3-C4-S5-H10 -58° | 0.00
2: O3-C4-S5-H10 -72° | 0.31
3: O3-C4-S5-H10 71° | 0.85
4: O3-C4-S5-H10 176° | 2.06
5: O3-C4-S5-H10 -171° | 3.02

**O=C1O[C@@H](S)C[C@H]1F**

1: O3-C4-S5-H10 -73° | 0.00
2: O3-C4-S5-H10 72° | 0.31
3: O3-C4-S5-H10 -174° | 2.75

**NCC=C=CC(N)=O**

1: H9-N1-C2-C3 58°; N1-C2-C3-C4 1°; C4-C5-C6-N7 0°; C5-C6-N7-H15 -171° | 0.00
2: H9-N1-C2-C3 175°; N1-C2-C3-C4 123°; C4-C5-C6-N7 1°; C5-C6-N7-H15 8° | 0.61
3: H9-N1-C2-C3 -72°; N1-C2-C3-C4 123°; C4-C5-C6-N7 -1°; C5-C6-N7-H15 -171° | 0.63
4: H9-N1-C2-C3 -56°; N1-C2-C3-C4 115°; C4-C5-C6-N7 0°; C5-C6-N7-H15 4° | 0.67

**c1c([C@@H]2CO2)noc1C1CCC1**

1: C1-C2-C3-C4 41°; O7-C8-C9-C10 53° | 0.00
2: C1-C2-C3-C4 40°; O7-C8-C9-C10 179° | 0.38
3: C1-C2-C3-C4 39°; O7-C8-C9-C10 -180° | 0.44
4: C1-C2-C3-C4 38°; O7-C8-C9-C10 139° | 0.79
5: C1-C2-C3-C4 37°; O7-C8-C9-C10 -69° | 1.08

**CCCNC(=O)OCCO**

1: C1-C2-C3-N4 -62°; C2-C3-N4-C5 98°; C3-N4-C5-O6 9°; N4-C5-O7-C8 -174°; C5-O7-C8-C9 -77°; hydrogen bond O10-H···O6 1.87 Å | 0.00
2: C1-C2-C3-N4 -180°; C2-C3-N4-C5 -79°; C3-N4-C5-O6 -10°; N4-C5-O7-C8 173°; C5-O7-C8-C9 76°; hydrogen bond O10-H···O6 1.87 Å | 0.01
3: C1-C2-C3-N4 -179°; C2-C3-N4-C5 84°; C3-N4-C5-O6 4°; N4-C5-O7-C8 175°; C5-O7-C8-C9 75°; hydrogen bond O10-H···O6 1.88 Å | 0.03
4: C1-C2-C3-N4 -63°; C2-C3-N4-C5 101°; C3-N4-C5-O6 3°; N4-C5-O7-C8 179°; C5-O7-C8-C9 -86° | 1.38
5: C1-C2-C3-N4 -179°; C2-C3-N4-C5 81°; C3-N4-C5-O6 7°; N4-C5-O7-C8 -180°; C5-O7-C8-C9 180° | 1.38

**C=C(C)N[C@@H](C(=O)O)C(=O)OC**

1: C1-C2-N4-C5 -19°; C2-N4-C5-C6 87°; N4-C5-C6-O7 -158°; C5-C6-O8-H20 -7°; N4-C5-C9-O10 -1° | 0.00
2: C1-C2-N4-C5 -16°; C2-N4-C5-C6 -176°; N4-C5-C6-O7 13°; C5-C6-O8-H20 -177°; N4-C5-C9-O10 -43° | 0.50
3: C1-C2-N4-C5 15°; C2-N4-C5-C6 59°; N4-C5-C6-O7 42°; C5-C6-O8-H20 -178°; N4-C5-C9-O10 -13° | 0.70
4: C1-C2-N4-C5 -15°; C2-N4-C5-C6 177°; N4-C5-C6-O7 -156°; C5-C6-O8-H20 178°; N4-C5-C9-O10 -40° | 2.15